Bond lengths and angles, calculated (gas phase, atoms numbered as in the SMILES, hydrogens last)

C/N=C(/CC1CC1)S(C)(=O)=O

bond	length (Å)
C1-N2	1.451
N2=C3	1.263
C3-C4	1.506
C4-C5	1.511
C5-C6	1.500
C6-C7	1.504
C3-S8	1.833
S8-C9	1.768
S8=O10	1.435
S8=O11	1.435
C7-C5	1.506
C1-H12	1.087
C1-H13	1.088
C1-H14	1.090
C4-H15	1.089
C4-H16	1.089
C5-H17	1.082
C6-H18	1.080
C6-H19	1.079
C7-H20	1.080
C7-H21	1.080
C9-H22	1.087
C9-H23	1.086
C9-H24	1.088

angle	value (degrees)
C1-N2-C3	125.5
N2-C3-C4	120.6
N2-C3-S8	124.6
C4-C3-S8	114.8
C3-C4-C5	111.3
C4-C5-C6	119.0
C4-C5-C7	120.5
C6-C5-C7	60.0
C5-C6-C7	60.2
C6-C7-C5	59.8
C3-S8-C9	102.8
C3-S8-O10	109.2
C3-S8-O11	107.7
C9-S8-O10	108.5

C/N=C(\CC1CC1)S(C)(=O)=O

bond	length (Å)
C1-N2	1.453
N2=C3	1.264
C3-C4	1.509
C4-C5	1.511
C5-C6	1.502
C6-C7	1.504
C3-S8	1.793
S8-C9	1.761
S8=O10	1.436
S8=O11	1.435
C7-C5	1.501
C1-H12	1.087
C1-H13	1.090
C1-H14	1.090
C4-H15	1.092
C4-H16	1.091
C5-H17	1.081
C6-H18	1.079
C6-H19	1.080
C7-H20	1.079
C7-H21	1.079
C9-H22	1.084
C9-H23	1.085
C9-H24	1.088

angle	value (degrees)
C1-N2-C3	119.7
N2-C3-C4	130.6
N2-C3-S8	116.0
C4-C3-S8	113.5
C3-C4-C5	112.4
C4-C5-C6	118.6
C4-C5-C7	119.4
C6-C5-C7	60.1
C5-C6-C7	59.9
C6-C7-C5	60.0
C3-S8-C9	104.9
C3-S8-O10	107.7
C3-S8-O11	106.5
C9-S8-O10	108.7